## Calculated tautomers (isolated molecules, 298.15 K, from a machine-learned potential, ±0.017 eV)

tautomer A: tautomer B; ΔH (A to B) (eV); ΔG (A to B) (eV)
COC1CC=C(O)O1: COC1CCC(=O)O1; -1.086; -1.069
CSC1CC(C)=C(O)O1: CSC1CC(C)C(=O)O1; -1.036; -1.001